# Effects of one substituent, computed (isolated molecules, 298.15 K, from a machine-learned potential, ±2 kJ/mol)

## Bond dissociation enthalpy

substituent: molecule, product, bond dissociation enthalpy (kJ/mol)
methyl: CCC(O)OC(C)=O, CC[CH]OC(C)=O + [OH], 430.4
acetoxy: CC(=O)OCC(O)OC(C)=O, CC(=O)O[CH]COC(C)=O + [OH], 424.8
4-methylphenyl: CC(=O)OC(O)Cc1ccc(C)cc1, CC(=O)O[CH]Cc1ccc(C)cc1 + [OH], 431.4
4-pyridyl: CC(=O)OC(O)Cc1ccncc1, CC(=O)O[CH]Cc1ccncc1 + [OH], 429.8
H: CC(=O)OC(C)O, C[CH]OC(C)=O + [OH], 428.9
carboxymethyl: CC(=O)OC(O)CCC(=O)O, CC(=O)O[CH]CCC(=O)O + [OH], 430.7

substituent: molecule, product, bond dissociation enthalpy (kJ/mol)
trifluoromethyl: Cc1ccc(C#CCC(F)(F)F)cc1, [C]#Cc1ccc(C)cc1 + [CH2]C(F)(F)F, 512.1
H: CC#Cc1ccc(C)cc1, [CH3] + [C]#Cc1ccc(C)cc1, 512.3
hydroxymethyl: Cc1ccc(C#CCCO)cc1, [C]#Cc1ccc(C)cc1 + [CH2]CO, 514.6
benzyl: Cc1ccc(C#CCCc2ccccc2)cc1, [C]#Cc1ccc(C)cc1 + [CH2]Cc1ccccc1, 513.1
cyano: Cc1ccc(C#CCC#N)cc1, [C]#Cc1ccc(C)cc1 + [CH2]C#N, 464.0
carbamoyl: Cc1ccc(C#CCC(N)=O)cc1, [C]#Cc1ccc(C)cc1 + [CH2]C(N)=O, 498.3

## Proton affinity

substituent: molecule, product, proton affinity (kJ/mol)
methoxy: COc1cncc(Br)c1, COc1c[nH+]cc(Br)c1, 923.9
carbamoyl: NC(=O)c1cncc(Br)c1, NC(=O)c1c[nH+]cc(Br)c1, 901.0
aminomethyl: NCc1cncc(Br)c1, NCc1c[nH+]cc(Br)c1, 934.7
chloro: Clc1cncc(Br)c1, Clc1c[nH+]cc(Br)c1, 888.0
mercapto: Sc1cncc(Br)c1, Sc1c[nH+]cc(Br)c1, 905.8
amino: Nc1cncc(Br)c1, Nc1c[nH+]cc(Br)c1, 933.6
vinyl: C=Cc1cncc(Br)c1, C=Cc1c[nH+]cc(Br)c1, 918.3
methylthio: CSc1cncc(Br)c1, CSc1c[nH+]cc(Br)c1, 922.5